**Calculated enthalpies of isomers (gas phase, 298.15 K)**

C17H25NS (±0.013 eV):

{"isomer": "c1ccc(NC[C@H]2CC[C@H]3CCCCSC[C@@H]32)cc1", "delta_h_relative_to_the_lowest_isomer_listed_ev": 0.000}
{"isomer": "c1ccc(NC[C@H]2CC[C@@H]3CCCCSC[C@@H]32)cc1", "delta_h_relative_to_the_lowest_isomer_listed_ev": 0.033}
{"isomer": "c1ccc(NC[C@H]2CC[C@@H]3CCCCSC[C@H]32)cc1", "delta_h_relative_to_the_lowest_isomer_listed_ev": 0.066}
{"isomer": "c1ccc(NC[C@H]2CC[C@H]3CCCCSC[C@H]32)cc1", "delta_h_relative_to_the_lowest_isomer_listed_ev": 0.132}

C17H23ClF2O (±0.013 eV):

{"isomer": "C[C@H]1[C@H](C[C@@H](O)C(C)(C)C)c2ccccc2[C@@]1(Cl)C(F)F", "delta_h_relative_to_the_lowest_isomer_listed_ev": 0.000}
{"isomer": "C[C@H]1[C@H](C[C@@H](O)C(C)(C)C)c2ccccc2[C@]1(Cl)C(F)F", "delta_h_relative_to_the_lowest_isomer_listed_ev": 0.006}
{"isomer": "C[C@H]1[C@H](C[C@H](O)C(C)(C)C)c2ccccc2[C@]1(Cl)C(F)F", "delta_h_relative_to_the_lowest_isomer_listed_ev": 0.044}
{"isomer": "C[C@H]1[C@H](C[C@H](O)C(C)(C)C)c2ccccc2[C@@]1(Cl)C(F)F", "delta_h_relative_to_the_lowest_isomer_listed_ev": 0.057}

C10H9NO2S (±0.03 eV):

{"isomer": "CSc1ccc2cc(C(N)=O)oc2c1", "delta_h_relative_to_the_lowest_isomer_listed_ev": 0.000}
{"isomer": "CC(=O)Nc1cc2ccc(S)cc2o1", "delta_h_relative_to_the_lowest_isomer_listed_ev": 0.102}
{"isomer": "NS(=O)(=O)c1ccc2ccccc2c1", "delta_h_relative_to_the_lowest_isomer_listed_ev": 0.168}
{"isomer": "C[S@](=O)c1ccc(-c2ccncc2)o1", "delta_h_relative_to_the_lowest_isomer_listed_ev": 1.991}
{"isomer": "O=[N+]([O-])c1ccc([C@H]2C=C(S)C2)cc1", "delta_h_relative_to_the_lowest_isomer_listed_ev": 4.340}

C8H12O3 (±0.009 eV):

{"isomer": "CO[C@H]1C[C@H](C2CC2)OC1=O", "delta_h_relative_to_the_lowest_isomer_listed_ev": 0.000}
{"isomer": "CO[C@H]1C[C@@H](C2CC2)OC1=O", "delta_h_relative_to_the_lowest_isomer_listed_ev": 0.014}